Relaxed molecules, calculated positions (Å). Atoms in the order of the SMILES, hydrogens last

Positions:
N1 1.542 3.262 -3.080
C2 0.672 2.694 -2.576
C3 -0.432 1.975 -1.954
C4 -0.064 1.422 -0.588
O5 0.995 1.606 -0.046
C6 -1.185 0.618 0.090
O7 -2.291 0.654 -0.402
C8 -0.817 -0.195 1.296
C9 -0.269 -1.530 0.839
C10 1.182 -1.653 0.459
C11 0.681 -2.274 1.731
H12 -1.299 2.626 -1.847
H13 -0.754 1.152 -2.593
H14 -1.713 -0.331 1.899
H15 -0.057 0.330 1.874
H16 -0.970 -2.130 0.274
H17 1.437 -2.311 -0.357
H18 1.793 -0.767 0.541
H19 0.595 -3.348 1.776
H20 0.957 -1.799 2.661

Bonds of each atom but hydrogen, with their lengths:
N1: C2 1.155
C2: N1 1.155, C3 1.457
C3: C2 1.457, C4 1.519, H12 1.089, H13 1.091
C4: C3 1.519, O5 1.204, C6 1.537
O5: C4 1.204
C6: C4 1.537, O7 1.211, C8 1.500
O7: C6 1.211
C8: C6 1.500, C9 1.514, H14 1.089, H15 1.090
C9: C8 1.514, C10 1.505, C11 1.501, H16 1.082
C10: C9 1.505, C11 1.502, H17 1.079, H18 1.079
C11: C9 1.501, C10 1.502, H19 1.078, H20 1.080

Double bonds: C4=O5, C6=O7
Triple bond: N1#C2

SMILES: N#CCC(=O)C(=O)CC1CC1


Positions:
C1 -2.146 1.379 -2.255
C2 -2.224 0.541 -1.224
C3 -1.263 -0.580 -1.008
C4 -1.923 -1.931 -1.241
O5 -1.113 -3.024 -0.875
O6 -0.816 -0.489 0.362
C7 0.435 -0.908 0.614
O8 1.166 -1.387 -0.225
C9 0.820 -0.639 2.029
P10 1.777 0.946 2.253
C11 0.858 2.072 1.130
C12 3.239 0.604 1.200
H13 -1.345 1.304 -2.979
H14 -2.879 2.159 -2.403
H15 -3.028 0.624 -0.502
H16 -0.394 -0.474 -1.660
H17 -2.832 -1.996 -0.642
H18 -2.209 -1.975 -2.297
H19 -0.195 -2.797 -1.053
H20 1.462 -1.444 2.383
H21 -0.066 -0.580 2.656
H22 -0.159 2.213 1.493
H23 0.820 1.712 0.101
H24 1.360 3.040 1.142
H25 3.814 1.525 1.108
H26 3.871 -0.139 1.684
H27 2.966 0.245 0.209

Bonds of each atom but hydrogen, with their lengths:
C1: C2 1.331, H13 1.082, H14 1.081
C2: C1 1.331, C3 1.492, H15 1.084
C3: C2 1.492, C4 1.522, O6 1.444, H16 1.092
C4: C3 1.522, O5 1.409, H17 1.091, H18 1.095
O5: C4 1.409, H19 0.962
O6: C3 1.444, C7 1.343
C7: O6 1.343, O8 1.211, C9 1.491
O8: C7 1.211
C9: C7 1.491, P10 1.865, H20 1.089, H21 1.087
P10: C9 1.865, C11 1.837, C12 1.834
C11: P10 1.837, H22 1.089, H23 1.091, H24 1.090
C12: P10 1.834, H25 1.090, H26 1.089, H27 1.089

Double bonds: C1=C2, C7=O8

SMILES: C=C[C@H](CO)OC(=O)CP(C)C


Positions:
C1 -0.187 2.542 1.147
C2 0.731 1.773 0.254
O3 1.779 2.142 -0.179
O4 0.224 0.510 0.004
B5 0.580 -0.199 -1.108
C6 0.055 -1.674 -1.233
C7 -0.802 -2.100 -0.088
O8 -2.002 -2.025 -0.040
O9 -0.066 -2.563 0.947
H10 0.255 3.501 1.390
H11 -0.375 1.966 2.051
H12 -1.143 2.680 0.645
H13 1.236 0.305 -1.959
H14 0.925 -2.327 -1.325
H15 -0.519 -1.761 -2.156
H16 -0.694 -2.770 1.649

Bonds of each atom but hydrogen, with their lengths:
C1: C2 1.494, H10 1.084, H11 1.088, H12 1.089
C2: C1 1.494, O3 1.192, O4 1.384
O3: C2 1.192
O4: C2 1.384, B5 1.366
B5: O4 1.366, C6 1.571, H13 1.187
C6: B5 1.571, C7 1.492, H14 1.092, H15 1.090
C7: C6 1.492, O8 1.203, O9 1.352
O8: C7 1.203
O9: C7 1.352, H16 0.964

Double bonds: C2=O3, C7=O8

SMILES: CC(=O)OBCC(=O)O


Positions:
C1 -3.270 1.658 -4.028
C2 -2.358 0.714 -3.393
C3 -1.599 -0.063 -2.859
C4 -0.709 -0.992 -2.251
C5 -0.125 -0.813 -1.047
C6 -0.337 0.359 -0.221
C7 0.196 0.625 0.985
C8 1.156 -0.202 1.818
C9 0.538 -1.551 2.196
C10 1.447 0.568 3.109
C11 2.483 -0.414 1.081
H12 -2.716 2.433 -4.556
H13 -3.901 2.141 -3.285
H14 -3.914 1.152 -4.745
H15 -0.499 -1.897 -2.807
H16 0.531 -1.594 -0.696
H17 -1.009 1.098 -0.642
H18 -0.100 1.569 1.432
H19 0.326 -2.164 1.323
H20 -0.396 -1.405 2.737
H21 1.223 -2.106 2.841
H22 1.897 1.537 2.890
H23 0.529 0.737 3.674
H24 2.136 0.008 3.740
H25 2.354 -0.978 0.160
H26 3.180 -0.961 1.719
H27 2.936 0.544 0.825

Bonds of each atom but hydrogen, with their lengths:
C1: C2 1.458, H12 1.089, H13 1.088, H14 1.089
C2: C1 1.458, C3 1.210
C3: C2 1.210, C4 1.423
C4: C3 1.423, C5 1.350, H15 1.083
C5: C4 1.350, C6 1.449, H16 1.079
C6: C5 1.449, C7 1.345, H17 1.084
C7: C6 1.345, C8 1.516, H18 1.086
C8: C7 1.516, C9 1.531, C10 1.531, C11 1.533
C9: C8 1.531, H19 1.088, H20 1.089, H21 1.092
C10: C8 1.531, H22 1.091, H23 1.091, H24 1.089
C11: C8 1.533, H25 1.088, H26 1.092, H27 1.090

Double bonds: C4=C5, C6=C7
Triple bond: C2#C3

SMILES: CC#C/C=C\C=C/C(C)(C)C